Calculated geometry and vibrations of C/C(=C(/S)c1cnon1)[C@H]1CC[C@H](S(C)(=O)=O)N1, C10H15N3O3S2 (gas phase, Å, at the energy minimum)

Harmonic vibrations (cm^-1): 22, 27, 39, 46, 59, 97, 109, 153, 173, 179, 192, 206, 208, 226, 229, 242, 290, 317, 346, 365, 394, 434, 478, 492, 518, 587, 625, 633, 644, 648, 721, 752, 767, 798, 859, 881, 885, 891, 908, 930, 940, 952, 964, 972, 985, 1011, 1022, 1030, 1048, 1074, 1078, 1106, 1146, 1166, 1194, 1204, 1240, 1283, 1296, 1309, 1317, 1333, 1348, 1355, 1360, 1383, 1410, 1424, 1457, 1458, 1462, 1462, 1480, 1482, 1488, 1508, 1590, 1675, 2688, 3046, 3060, 3061, 3063, 3072, 3080, 3109, 3118, 3137, 3156, 3166, 3175, 3278, 3528
Zero-point energy: 670.6 kJ/mol
Entropy at 298.15 K (vibrations below 60 cm^-1 counted as 60): 584.6 J/(mol K)
Rotational constants (GHz): 0.951, 0.155, 0.148

33
C/C(=C(/S)c1cnon1)[C@H]1CC[C@H](S(C)(=O)=O)N1 C10H15N3O3S2
N -0.92 -1.09 0.26
O 1.89 -2.75 0.01
H 1.41 -5.33 1.08
O -0.25 -3.81 -0.67
C -1.67 1.65 0.30
H -1.52 1.37 1.34
H -1.14 -2.55 1.75
C -0.36 -2.00 1.22
H -0.13 -4.93 1.89
H 1.40 -4.14 2.41
C 0.52 -1.13 2.10
N -1.76 3.46 -2.15
C 0.12 -0.12 -0.12
H 0.73 -0.50 -0.94
H 2.04 -0.14 0.88
C 1.00 -0.01 1.15
C 0.84 -4.55 1.58
H -1.33 -1.56 -0.53
C -0.49 3.24 -1.92
C -0.49 1.20 -0.52
O -1.86 4.76 -2.54
H 1.35 -1.67 2.54
H -2.58 1.15 -0.03
N -0.64 5.37 -2.57
H -0.10 -0.72 2.90
C 0.21 4.45 -2.20
H 1.26 4.66 -2.14
H 0.89 0.97 1.62
C 0.04 1.95 -1.50
S 1.57 1.49 -2.28
H -1.83 2.72 0.23
S 0.60 -3.29 0.36
H 1.21 1.85 -3.52